# Reaction energies, calculated (gas phase, 298.15 K, ±1.1 kcal/mol)

| reaction | type | heat of reaction (kcal/mol) |
| --- | --- | --- |
| CN(C)C1(CSc2ccncn2)C(F)CCC1C(N)=O + methane, C -> CC1CCC(F)C1(CSc1ccncn1)N(C)C + formamide, NC=O | exchange of groups with methane | 9.8 |
| CN(C)C1(CSc2ccncn2)C(F)CCC1C(N)=O + nitric acid, O[N+](=O)[O-] -> CN(C)C1(CSc2cc([N+](=O)[O-])ncn2)C(F)CCC1C(N)=O + water, O | nitration of the aromatic ring with nitric acid | -27.0 |
| CN(C)C1(CSc2ccncn2)C(F)CCC1C(N)=O + nitric acid, O[N+](=O)[O-] -> CN(C)C1(CSc2ncncc2[N+](=O)[O-])C(F)CCC1C(N)=O + water, O | nitration of the aromatic ring with nitric acid | -22.5 |
| CN(C)C1(CSc2ccncn2)C(F)CCC1C(N)=O + hydrogen peroxide, OO -> CN(C)C1(CS(=O)c2ccncn2)C(F)CCC1C(N)=O + water, O | oxidation of the sulfur atom with hydrogen peroxide | -46.5 |
| CN(C)C1(CSc2ccncn2)C(F)CCC1C(N)=O + methane, C -> CN(C)C1(C)C(F)CCC1C(N)=O + CSc1ccncn1 | exchange of groups with methane | 0.0 |
| CN(C)C1(CSc2ccncn2)C(F)CCC1C(N)=O + chlorine, ClCl -> CN(C)C1(CSc2ccnc(Cl)n2)C(F)CCC1C(N)=O + hydrogen chloride, Cl | chlorination of the aromatic ring | -28.8 |
| CN(C)C1(CSc2ccncn2)C(F)CCC1C(N)=O + chlorine, ClCl -> CN(C)C1(CSc2ncncc2Cl)C(F)CCC1C(N)=O + hydrogen chloride, Cl | chlorination of the aromatic ring | -28.6 |
| CN(C)C1(CSc2ccncn2)C(F)CCC1C(N)=O + chlorine, ClCl -> CN(C)C1(CSc2ccncn2)C(F)CCC1(Cl)C(N)=O + hydrogen chloride, Cl | chlorination of a saturated carbon | -24.3 |